**Calculated enthalpies of isomers (isolated molecules, 298.15 K, ±0.3 kcal/mol)**

**C6H10N2O4S**

| isomer | ΔH relative to the lowest isomer listed (kcal/mol) |
| --- | --- |
| CC(=O)NCC(=O)/N=C/S(C)(=O)=O | 0.0 |
| CC(=O)NCC(=O)/N=C\S(C)(=O)=O | 0.4 |

**C14H16F3NO**

| isomer | ΔH relative to the lowest isomer listed (kcal/mol) |
| --- | --- |
| FC(F)(F)c1ccc(C[C@]23CCCC[C@H]2OC3)cn1 | 0.0 |
| FC(F)(F)c1ccc(C[C@]23CCCC[C@@H]2OC3)cn1 | 13.2 |